# Computed geometry and vibrations of CC(=O)CN(C=O)Cc1ccco1, C9H11NO3 (gas phase, Å, at the energy minimum)

24
C9H11NO3
C 2.00 0.59 0.32
C 1.34 0.95 -0.99
O 1.83 0.69 -2.06
C 0.04 1.74 -0.93
N -0.87 1.37 0.13
C -0.87 2.06 1.30
O -0.13 2.98 1.56
C -1.74 0.22 -0.07
C -1.01 -1.07 -0.05
C -0.52 -1.89 -1.01
C 0.18 -2.94 -0.34
C 0.05 -2.68 0.99
O -0.67 -1.54 1.19
H 3.00 0.23 0.13
H 1.42 -0.18 0.82
H 2.01 1.46 0.98
H -0.45 1.65 -1.89
H 0.32 2.79 -0.76
H -1.63 1.69 2.01
H -2.50 0.24 0.70
H -2.24 0.32 -1.04
H -0.62 -1.74 -2.07
H 0.69 -3.77 -0.78
H 0.39 -3.18 1.87

Frequencies (harmonic, cm-1): 35, 55, 68, 75, 95, 130, 157, 243, 260, 285, 322, 383, 404, 441, 503, 558, 608, 631, 696, 752, 763, 783, 833, 865, 888, 898, 927, 947, 971, 1017, 1031, 1034, 1072, 1105, 1175, 1193, 1208, 1253, 1262, 1296, 1321, 1358, 1386, 1400, 1420, 1432, 1447, 1468, 1474, 1478, 1482, 1546, 1644, 1746, 1775, 2999, 3047, 3052, 3056, 3111, 3117, 3121, 3166, 3259, 3271, 3294
Zero-point energy: 503 kJ/mol
Entropy at 298.15 K (vibrations below 60 cm^-1 counted as 60): 471.2 J/(mol K)
Rotational constants (GHz): 1.129, 0.681, 0.546